**Enthalpies of isomers, computed (isolated molecules, 298.15 K)**

**C14H17N5O4S (±4 kJ/mol)**

| isomer | ΔH relative to the lowest isomer listed (kJ/mol) |
| --- | --- |
| C#CC(=O)[C@H](C)[C@@]1(N(C)c2nnsc2C(C)=O)NCC[C@H]1[N+](=O)[O-] | 624.1 |
| O=C(Nc1cnsc1Oc1cnno1)[C@]12CCN[C@H]1CCCOC2 | 318.9 |
| O=S(=O)(CCOc1cnn(/C=N/c2ccccn2)n1)[C@H]1CCOC1 | 278.8 |
| COCc1nnc(CSc2cccc(N)c2C(=O)OC)n1C(N)=O | 19.6 |
| NC(=O)OCCc1nnc(S(=O)(=O)Nc2cccc3c2CCC3)[nH]1 | 0.0 |

**C16H21N3O4S (±1.4 kJ/mol)**

| isomer | ΔH relative to the lowest isomer listed (kJ/mol) |
| --- | --- |
| COc1ccnc2c(S(C)(=O)=O)c([C@H](C)[C@@H]3C[C@@H](O)N3)c(N)cc12 | 16.8 |
| COc1ccnc2c(S(C)(=O)=O)c([C@H](C)[C@H]3C[C@H](O)N3)c(N)cc12 | 11.0 |
| COc1ccnc2c(S(C)(=O)=O)c([C@H](C)[C@@H]3C[C@H](O)N3)c(N)cc12 | 6.6 |
| COc1ccnc2c(S(C)(=O)=O)c([C@H](C)[C@H]3C[C@@H](O)N3)c(N)cc12 | 0.0 |

**C9H17NO (±0.9 kJ/mol)**

| isomer | ΔH relative to the lowest isomer listed (kJ/mol) |
| --- | --- |
| CC(C)(C=O)[C@@H]1C[C@@H](CN)C1 | 2.3 |
| CC(C)(C=O)[C@@H]1C[C@H](CN)C1 | 0.0 |